## Calculated isomers (gas phase, 298.15 K)

### C12H20N3O3PS2 (±0.3 kcal/mol)

| isomer | relative enthalpy (kcal/mol) |
| --- | --- |
| CN(C)c1cc([C@@H](S)P(C)C)c(S(N)(=O)=O)cc1/C=N\O | 2.7 |
| CN(C)c1cc([C@@H](S)P(C)C)c(S(N)(=O)=O)cc1/C=N/O | 0.0 |

### C6H8O3 (±0.19 kcal/mol)

| isomer | relative enthalpy (kcal/mol) |
| --- | --- |
| O=C(O)[C@@H]1O[C@@H]1C1CC1 | 1.2 |
| O=C(O)[C@@H]1O[C@H]1C1CC1 | 0.0 |

### C2H5FO4S (±0.4 kcal/mol)

| isomer | relative enthalpy (kcal/mol) |
| --- | --- |
| O=S(=O)(O)OCCF | 0.0 |
| COS(=O)(=O)OCF | 7.3 |

### C16H17NOS (±0.3 kcal/mol)

| isomer | relative enthalpy (kcal/mol) |
| --- | --- |
| C=Cc1ccc(C=C)c(O[C@@]2(S)CC[C@@H](C#N)C2)c1 | 1.3 |
| C=Cc1ccc(C=C)c(O[C@@]2(S)CC[C@H](C#N)C2)c1 | 0.0 |

### C18H29N3OS2 (±0.3 kcal/mol)

| isomer | relative enthalpy (kcal/mol) |
| --- | --- |
| C[C@@]1(C(=O)[C@H]2CCCCCCS2)CC[C@@H](Cc2cnc(NN)s2)C1 | 1.6 |
| C[C@@]1(C(=O)[C@@H]2CCCCCCS2)CC[C@@H](Cc2cnc(NN)s2)C1 | 1.2 |
| C[C@@]1(C(=O)[C@@H]2CCCCCCS2)CC[C@H](Cc2cnc(NN)s2)C1 | 1.7 |
| C[C@@]1(C(=O)[C@H]2CCCCCCS2)CC[C@H](Cc2cnc(NN)s2)C1 | 0.0 |

### C10H11F (±0.2 kcal/mol)

| isomer | relative enthalpy (kcal/mol) |
| --- | --- |
| C#CC/C=C/C=C/C=C\CF | 1.6 |
| C#CC/C=C/C=C/C=C/CF | 0.0 |
| C#CC/C=C/C=C\C=C/CF | 3.2 |
| C#CC/C=C/C=C\C=C\CF | 1.3 |

### C8H12ClN3S (±0.6 kcal/mol)

| isomer | relative enthalpy (kcal/mol) |
| --- | --- |
| CNc1ccc(NN)c(Cl)c1SC | 0.0 |
| Clc1snnc1CC[C@@H]1CCNC1 | 5.0 |

### C20H33N3O (±0.3 kcal/mol)

| isomer | relative enthalpy (kcal/mol) |
| --- | --- |
| CN(C)c1ccnc(CO[C@@H]2C[C@@H]3CCNC[C@H]3C2)c1C(C)(C)C | 0.2 |
| CN(C)c1ccnc(CO[C@@H]2C[C@H]3CCNC[C@@H]3C2)c1C(C)(C)C | 0.0 |
| CN(C)c1ccnc(CO[C@@H]2C[C@H]3CCNC[C@H]3C2)c1C(C)(C)C | 0.9 |
| CN(C)c1ccnc(CO[C@H]2C[C@H]3CCNC[C@H]3C2)c1C(C)(C)C | 0.3 |